Vibrations (computed, gas phase, harmonic)

**O=CN1CS[C@@H](C(=O)Nc2ccn[nH]2)[C@@H]1O[C@@H]1CCCNC1, C13H19N5O3S**

Vibrational wavenumbers, cm⁻¹: 12, 28, 36, 40, 52, 60, 84, 103, 127, 149, 164, 185, 202, 243, 264, 267, 315, 330, 355, 365, 375, 402, 419, 445, 458, 485, 508, 535, 599, 603, 605, 612, 670, 698, 718, 727, 765, 769, 782, 824, 835, 856, 887, 890, 895, 926, 933, 952, 955, 982, 995, 1008, 1037, 1044, 1052, 1063, 1067, 1085, 1114, 1134, 1140, 1153, 1169, 1184, 1188, 1214, 1235, 1240, 1244, 1252, 1282, 1298, 1302, 1308, 1314, 1322, 1336, 1349, 1360, 1375, 1382, 1395, 1404, 1413, 1432, 1435, 1463, 1485, 1491, 1496, 1502, 1509, 1512, 1517, 1555, 1649, 1734, 1748, 2947, 2958, 3004, 3024, 3030, 3044, 3074, 3079, 3081, 3091, 3093, 3100, 3110, 3163, 3255, 3273, 3551, 3575, 3644
Zero-point energy: 211.0 kcal/mol
Entropy at 298.15 K (vibrations below 60 cm^-1 counted as 60): 618.5 J/(mol K)
Rotational constants (GHz): 0.285, 0.210, 0.132

**Clc1n[nH]c(Br)n1, C2HBrClN3**

Vibrational wavenumbers, cm⁻¹: 147, 178, 320, 327, 402, 530, 558, 690, 725, 990, 1026, 1150, 1244, 1311, 1409, 1477, 1515, 3671
Zero-point energy: 25.3 kcal/mol
Entropy at 298.15 K (vibrations below 60 cm^-1 counted as 60): 341.2 J/(mol K)
Rotational constants (GHz): 6.245, 0.615, 0.560